Torsional energies, computed (isolated molecules, the rest relaxed at each angle, atoms numbered as in the SMILES, hydrogens last, from a machine-learned potential, ±0.004 eV):

C[C@@H](C#N)c1cccs1:

C1-C2-C5-C6 angle (degrees): energy (eV)
-165: 0.045
-150: 0.022
-135: 0.007
-120: 0.000
-105: 0.002
-90: 0.012
-75: 0.028
-60: 0.044
-45: 0.051
-30: 0.051
-15: 0.049
0: 0.048
15: 0.053
30: 0.060
45: 0.063
60: 0.057
75: 0.046
90: 0.035
105: 0.029
120: 0.028
135: 0.033
150: 0.044
165: 0.058
180: 0.062

[C-]#[N+]Cc1ccc(C)cc1:

N2-C3-C4-C5 angle (degrees): energy (eV)
-165: 0.001
-150: 0.006
-135: 0.013
-120: 0.019
-105: 0.023
-90: 0.024
-75: 0.023
-60: 0.019
-45: 0.012
-30: 0.005
-15: 0.001
0: 0.000
15: 0.001
30: 0.005
45: 0.012
60: 0.019
75: 0.023
90: 0.024
105: 0.023
120: 0.019
135: 0.013
150: 0.006
165: 0.001
180: 0.000

O=C1C[C@@H](C(F)F)N1:

C3-C4-C5-F6 angle (degrees): energy (eV)
-165: 0.068
-150: 0.134
-135: 0.175
-120: 0.166
-105: 0.119
-90: 0.073
-75: 0.055
-60: 0.080
-45: 0.145
-30: 0.216
-15: 0.246
0: 0.211
15: 0.134
30: 0.063
45: 0.033
60: 0.052
75: 0.107
90: 0.170
105: 0.199
120: 0.171
135: 0.099
150: 0.030
165: 0.000
180: 0.016